# Calculated reaction energies (isolated molecules, 298.15 K, machine-learned potential, ±0.03 eV)

{"reaction": "CC(C)(C)C1CN=NN1 + C → CC(C)C + CC1CN=NN1", "type": "exchange of groups with methane", "delta_h_ev": 0.192, "gibbs_energy_of_reaction_ev": 0.098}
{"reaction": "CC(C)(C)C1CN=NN1 + ClCl → CC(C)(C)C1(Cl)CN=NN1 + Cl", "type": "chlorination of a saturated carbon", "delta_h_ev": -1.414, "gibbs_energy_of_reaction_ev": -1.389}
{"reaction": "CC(C)(C)C1CN=NN1 + ClCl → CC(C)(CCl)C1CN=NN1 + Cl", "type": "chlorination of a saturated carbon", "delta_h_ev": -1.227, "gibbs_energy_of_reaction_ev": -1.222}
{"reaction": "COC(CC#N)(Cc1cccs1)OC + O → COC(CC(N)=O)(Cc1cccs1)OC", "type": "addition of water to the C≡N bond", "delta_h_ev": -0.738, "gibbs_energy_of_reaction_ev": -0.201}
{"reaction": "COC(CC#N)(Cc1cccs1)OC + O[N+](=O)[O-] → COC(CC#N)(Cc1ccc([N+](=O)[O-])s1)OC + O", "type": "nitration of the aromatic ring with nitric acid", "delta_h_ev": -1.174, "gibbs_energy_of_reaction_ev": -1.105}
{"reaction": "COC(CC#N)(Cc1cccs1)OC + ClCl → COC(CC#N)(OC)C(Cl)c1cccs1 + Cl", "type": "chlorination of a saturated carbon", "delta_h_ev": -1.096, "gibbs_energy_of_reaction_ev": -1.044}
{"reaction": "COC(CC#N)(Cc1cccs1)OC + ClCl → COC(Cc1cccs1)(OC)C(Cl)C#N + Cl", "type": "chlorination of a saturated carbon", "delta_h_ev": -0.951, "gibbs_energy_of_reaction_ev": -0.907}
{"reaction": "C=CC=CC=COC(F)(F)F + Br → C=CC=CC(Br)COC(F)(F)F", "type": "addition of hydrogen bromide to the C=C bond", "delta_h_ev": -0.511, "gibbs_energy_of_reaction_ev": -0.037}
{"reaction": "C=CC=CC=COC(F)(F)F + [H][H] → C=CC=CCCOC(F)(F)F", "type": "hydrogenation of the C=C bond", "delta_h_ev": -1.075, "gibbs_energy_of_reaction_ev": -0.707}
{"reaction": "C=CC=CC=COC(F)(F)F + Br → C=CC=CCC(Br)OC(F)(F)F", "type": "addition of hydrogen bromide to the C=C bond", "delta_h_ev": -0.474, "gibbs_energy_of_reaction_ev": 0.007}
{"reaction": "C=CC=CC=COC(F)(F)F + C=CC=C → C=CC=CC1CC=CCC1OC(F)(F)F", "type": "Diels-Alder reaction with 1,3-butadiene", "delta_h_ev": -1.630, "gibbs_energy_of_reaction_ev": -0.981}
{"reaction": "C#CCC=CNC(C=C)C(=O)OC + ClCl → C#CCC=CNC(C=C)C(=O)OCCl + Cl", "type": "chlorination of a saturated carbon", "delta_h_ev": -1.248, "gibbs_energy_of_reaction_ev": -1.198}
{"reaction": "C#CCC=CNC(C=C)C(=O)OC + Br → C#CCC=CNC(C(=O)OC)C(C)Br", "type": "addition of hydrogen bromide to the C=C bond", "delta_h_ev": -0.813, "gibbs_energy_of_reaction_ev": -0.331}
{"reaction": "C#CCC=CNC(C=C)C(=O)OC + Cl → C#CCCC(Cl)NC(C=C)C(=O)OC", "type": "addition of hydrogen chloride to the C=C bond", "delta_h_ev": -0.652, "gibbs_energy_of_reaction_ev": -0.170}
{"reaction": "C#CCC=CNC(C=C)C(=O)OC + [H][H] → C#CCCCNC(C=C)C(=O)OC", "type": "hydrogenation of the C=C bond", "delta_h_ev": -1.070, "gibbs_energy_of_reaction_ev": -0.710}
{"reaction": "O=C(Cc1ccccc1)OCO + ClCl → O=C(Cc1ccccc1)OC(O)Cl + Cl", "type": "chlorination of a saturated carbon", "delta_h_ev": -1.290, "gibbs_energy_of_reaction_ev": -1.245}
{"reaction": "O=C(Cc1ccccc1)OCO + ClCl → O=C(Cc1ccc(Cl)cc1)OCO + Cl", "type": "chlorination of the aromatic ring", "delta_h_ev": -1.267, "gibbs_energy_of_reaction_ev": -1.239}
{"reaction": "O=C(Cc1ccccc1)OCO → O=COC(=O)Cc1ccccc1 + [H][H]", "type": "loss of hydrogen from the alcohol", "delta_h_ev": 0.644, "gibbs_energy_of_reaction_ev": 0.233}
{"reaction": "O=C(Cc1ccccc1)OCO + O[N+](=O)[O-] → O=C(Cc1ccccc1[N+](=O)[O-])OCO + O", "type": "nitration of the aromatic ring with nitric acid", "delta_h_ev": -1.273, "gibbs_energy_of_reaction_ev": -1.179}
{"reaction": "[N-]=[N+]=Nc1cccc(CC(=O)O)c1 + [H][H] → Nc1cccc(CC(=O)O)c1 + N#N", "type": "reduction of the azide with hydrogen", "delta_h_ev": -3.415, "gibbs_energy_of_reaction_ev": -3.499}
{"reaction": "[N-]=[N+]=Nc1cccc(CC(=O)O)c1 → Cc1cccc(N=[N+]=[N-])c1 + O=C=O", "type": "loss of carbon dioxide", "delta_h_ev": -0.369, "gibbs_energy_of_reaction_ev": -0.858}
{"reaction": "[N-]=[N+]=Nc1cccc(CC(=O)O)c1 + ClCl → [N-]=[N+]=Nc1cccc(C(Cl)C(=O)O)c1 + Cl", "type": "chlorination of a saturated carbon", "delta_h_ev": -1.066, "gibbs_energy_of_reaction_ev": -1.031}
{"reaction": "[N-]=[N+]=Nc1cccc(CC(=O)O)c1 + C → CCc1cccc(N=[N+]=[N-])c1 + O=CO", "type": "exchange of groups with methane", "delta_h_ev": 0.347, "gibbs_energy_of_reaction_ev": 0.257}
{"reaction": "CSCC(=O)NCN + C → CCSC + NCNC=O", "type": "exchange of groups with methane", "delta_h_ev": 0.442, "gibbs_energy_of_reaction_ev": 0.337}
{"reaction": "CSCC(=O)NCN + ClCl → NCNC(=O)CSCCl + Cl", "type": "chlorination of a saturated carbon", "delta_h_ev": -1.067, "gibbs_energy_of_reaction_ev": -1.042}
{"reaction": "CSCC(=O)NCN + OO → CS(=O)CC(=O)NCN + O", "type": "oxidation of the sulfur atom with hydrogen peroxide", "delta_h_ev": -2.330, "gibbs_energy_of_reaction_ev": -2.246}
{"reaction": "CON1CCOC(C(F)(F)F)C1 + C → CON1CCOC(C)C1 + FC(F)F", "type": "exchange of groups with methane", "delta_h_ev": 0.169, "gibbs_energy_of_reaction_ev": 0.093}
{"reaction": "CON1CCOC(C(F)(F)F)C1 + ClCl → CON1CC(Cl)OC(C(F)(F)F)C1 + Cl", "type": "chlorination of a saturated carbon", "delta_h_ev": -1.350, "gibbs_energy_of_reaction_ev": -1.321}
{"reaction": "CON1CCOC(C(F)(F)F)C1 + ClCl → CON1CCOC(C(F)(F)F)C1Cl + Cl", "type": "chlorination of a saturated carbon", "delta_h_ev": -1.199, "gibbs_energy_of_reaction_ev": -1.160}